# Bond dissociation enthalpies, calculated (isolated molecules, 298.15 K, from a machine-learned potential, ±0.5 kcal/mol)

## C=Cc1ccc(C(C)=O)s1

bond  radicals formed               bond dissociation enthalpy (kcal/mol)
C-C   [CH]=C + CC(=O)c1cc[c]s1      121.7
C-H   C=Cc1[c]cc(C(C)=O)s1 + [H]    115.7
C-H   C=Cc1c[c]c(C(C)=O)s1 + [H]    115.2
C-H   [CH]=Cc1ccc(C(C)=O)s1 + [H]   111.9
C-C   C=Cc1cc[c]s1 + C[C]=O         104.1
C-H   C=[C]c1ccc(C(C)=O)s1 + [H]    100.3
C-H   [CH2]C(=O)c1ccc(C=C)s1 + [H]  96.7
C-C   C=Cc1ccc([C]=O)s1 + [CH3]     85.1

## C=Cc1ccc(C=C)s1

bond  radicals formed           bond dissociation enthalpy (kcal/mol)
C-C   [CH]=C + C=Cc1cc[c]s1     122.2
C-H   C=Cc1[c]cc(C=C)s1 + [H]   115.7
C-H   [CH]=Cc1ccc(C=C)s1 + [H]  111.8
C-H   C=[C]c1ccc(C=C)s1 + [H]   99.4

## C=Cc1ccc(CC(=O)O)s1

bond  radicals formed               bond dissociation enthalpy (kcal/mol)
C-C   [CH]=C + O=C(O)Cc1cc[c]s1     121.9
C-H   C=Cc1[c]cc(CC(=O)O)s1 + [H]   115.7
C-H   C=Cc1c[c]c(CC(=O)O)s1 + [H]   115.3
C-H   [CH]=Cc1ccc(CC(=O)O)s1 + [H]  111.6
O-H   C=Cc1ccc(CC([O])=O)s1 + [H]   109.0
C-O   C=Cc1ccc(C[C]=O)s1 + [OH]     108.5
C-C   C=Cc1cc[c]s1 + [CH2]C(=O)O    102.0
C-H   C=[C]c1ccc(CC(=O)O)s1 + [H]   101.9
C-H   C=Cc1ccc([CH]C(=O)O)s1 + [H]  76.0
C-C   [CH2]c1ccc(C=C)s1 + O=[C]O    73.4

## C=Cc1ccc(CC)s1

bond  radicals formed            bond dissociation enthalpy (kcal/mol)
C-C   [CH]=C + CCc1cc[c]s1       122.0
C-H   C=Cc1[c]cc(CC)s1 + [H]     115.4
C-H   C=Cc1c[c]c(CC)s1 + [H]     115.3
C-H   [CH]=Cc1ccc(CC)s1 + [H]    111.7
C-C   C=Cc1cc[c]s1 + [CH2]C      107.3
C-H   C=[C]c1ccc(CC)s1 + [H]     101.9
C-H   [CH2]Cc1ccc(C=C)s1 + [H]   101.7
C-H   C=Cc1ccc([CH]C)s1 + [H]    81.7
C-C   [CH2]c1ccc(C=C)s1 + [CH3]  72.5

## C=Cc1ccc(CO)s1

bond  radicals formed           bond dissociation enthalpy (kcal/mol)
C-C   [CH]=C + OCc1cc[c]s1      121.8
C-H   C=Cc1[c]cc(CO)s1 + [H]    115.6
C-H   C=Cc1c[c]c(CO)s1 + [H]    115.4
C-H   [CH]=Cc1ccc(CO)s1 + [H]   111.8
O-H   C=Cc1ccc(C[O])s1 + [H]    106.1
C-C   C=Cc1cc[c]s1 + [CH2]O     104.2
C-H   C=[C]c1ccc(CO)s1 + [H]    101.8
C-H   C=Cc1ccc([CH]O)s1 + [H]   80.5
C-O   [CH2]c1ccc(C=C)s1 + [OH]  76.2

## CC(=O)Cc1ccc(Cc2ccccc2)s1

bond  radicals formed                      bond dissociation enthalpy (kcal/mol)
C-H   CC(=O)Cc1c[c]c(Cc2ccccc2)s1 + [H]    115.2
C-H   CC(=O)Cc1[c]cc(Cc2ccccc2)s1 + [H]    115.1
C-H   CC(=O)Cc1ccc(Cc2cc[c]cc2)s1 + [H]    113.0
C-H   CC(=O)Cc1ccc(Cc2[c]cccc2)s1 + [H]    112.9
C-H   CC(=O)Cc1ccc(Cc2c[c]ccc2)s1 + [H]    112.7
C-C   [CH2]C(C)=O + [c]1ccc(Cc2ccccc2)s1   101.5
C-H   [CH2]C(=O)Cc1ccc(Cc2ccccc2)s1 + [H]  96.1
C-C   CC(=O)Cc1cc[c]s1 + [CH2]c1ccccc1     95.8
C-C   [CH2]c1ccc(CC(C)=O)s1 + [c]1ccccc1   87.7
C-C   [CH3] + O=[C]Cc1ccc(Cc2ccccc2)s1     85.2
C-H   CC(=O)[CH]c1ccc(Cc2ccccc2)s1 + [H]   80.6
C-H   CC(=O)Cc1ccc([CH]c2ccccc2)s1 + [H]   80.1
C-C   C[C]=O + [CH2]c1ccc(Cc2ccccc2)s1     67.8

## CC(=O)Cc1ccc(S)s1

bond  radicals formed              bond dissociation enthalpy (kcal/mol)
C-H   CC(=O)Cc1c[c]c(S)s1 + [H]    116.3
C-H   CC(=O)Cc1[c]cc(S)s1 + [H]    115.2
C-C   [CH2]C(C)=O + Sc1cc[c]s1     100.7
C-H   [CH2]C(=O)Cc1ccc(S)s1 + [H]  96.1
C-S   CC(=O)Cc1cc[c]s1 + [SH]      91.8
C-C   [CH3] + O=[C]Cc1ccc(S)s1     86.1
C-H   CC(=O)[CH]c1ccc(S)s1 + [H]   79.3
S-H   CC(=O)Cc1ccc([S])s1 + [H]    74.1
C-C   C[C]=O + [CH2]c1ccc(S)s1     67.4

## CC(=O)Nc1ccc(C#N)s1

bond  radicals formed                bond dissociation enthalpy (kcal/mol)
C-C   CC(=O)Nc1cc[c]s1 + [C]#N       138.4
C-H   CC(=O)Nc1[c]cc(C#N)s1 + [H]    116.8
C-H   CC(=O)Nc1c[c]c(C#N)s1 + [H]    116.8
C-N   CC([NH])=O + N#Cc1cc[c]s1      113.9
C-H   [CH2]C(=O)Nc1ccc(C#N)s1 + [H]  97.8
C-C   [CH3] + N#Cc1ccc(N[C]=O)s1     91.2
N-H   CC(=O)[N]c1ccc(C#N)s1 + [H]    87.1
C-N   C[C]=O + N#Cc1ccc([NH])s1      76.3